**Enthalpies of homolysis (calculated, isolated molecules, 298.15 K, some bonds left out, from a machine-learned potential, ±0.02 eV)**

CC(=O)NC(O)C(=O)OCC(F)(F)F

bond	radicals formed	enthalpy of homolysis (eV)
C-C	methyl radical, [CH3] + O=[C]NC(O)C(=O)OCC(F)(F)F	3.957
C-N	acetyl radical, C[C]=O + [NH]C(O)C(=O)OCC(F)(F)F	4.235
C-N	CC([NH])=O + O=C([CH]O)OCC(F)(F)F	3.601
C-O	CC(=O)N[CH]C(=O)OCC(F)(F)F + hydroxyl radical, [OH]	3.513
C-C	CC(=O)N[CH]O + O=[C]OCC(F)(F)F	3.722
C-O	CC(=O)NC(O)[C]=O + [O]CC(F)(F)F	4.371
C-O	CC(=O)NC(O)C([O])=O + [CH2]C(F)(F)F	3.855
C-C	[CH2]OC(=O)C(O)NC(C)=O + F[C](F)F	4.160
C-F	CC(=O)NC(O)C(=O)OC[C](F)F + fluorine atom, [F]	5.520
C-H	[CH2]C(=O)NC(O)C(=O)OCC(F)(F)F + hydrogen atom, [H]	4.271
N-H	CC(=O)[N]C(O)C(=O)OCC(F)(F)F + hydrogen atom, [H]	4.787
C-H	CC(=O)N[C](O)C(=O)OCC(F)(F)F + hydrogen atom, [H]	3.412
O-H	CC(=O)NC([O])C(=O)OCC(F)(F)F + hydrogen atom, [H]	4.777
C-H	CC(=O)NC(O)C(=O)O[CH]C(F)(F)F + hydrogen atom, [H]	4.369

CC(=O)NCCBr

bond	radicals formed	enthalpy of homolysis (eV)
C-C	methyl radical, [CH3] + O=[C]NCCBr	3.873
C-N	acetyl radical, C[C]=O + [NH]CCBr	4.224
C-N	CC([NH])=O + [CH2]CBr	4.100
C-C	[CH2]NC(C)=O + [CH2]Br	3.670
C-Br	[CH2]CNC(C)=O + bromine atom, [Br]	3.154
C-H	[CH2]C(=O)NCCBr + hydrogen atom, [H]	4.271
N-H	CC(=O)[N]CCBr + hydrogen atom, [H]	4.730
C-H	CC(=O)N[CH]CBr + hydrogen atom, [H]	3.930
C-H	CC(=O)NC[CH]Br + hydrogen atom, [H]	4.355

C=CC1CC1c1ccc(C#N)cc1

bond	radicals formed	enthalpy of homolysis (eV)
C-C	vinyl radical, [CH]=C + N#Cc1ccc(C2[CH]C2)cc1	4.752
C-C	C=CC1[CH]C1 + N#Cc1cc[c]cc1	4.888
C-C	C=CC1CC1c1cc[c]cc1 + [C]#N	5.828
C-H	[CH]=CC1CC1c1ccc(C#N)cc1 + hydrogen atom, [H]	4.827
C-H	C=[C]C1CC1c1ccc(C#N)cc1 + hydrogen atom, [H]	4.629
C-H	C=C[C]1CC1c1ccc(C#N)cc1 + hydrogen atom, [H]	4.118
C-H	C=CC1[CH]C1c1ccc(C#N)cc1 + hydrogen atom, [H]	4.700
C-H	C=CC1C[C]1c1ccc(C#N)cc1 + hydrogen atom, [H]	4.165
C-H	C=CC1CC1c1[c]cc(C#N)cc1 + hydrogen atom, [H]	4.922
C-H	C=CC1CC1c1c[c]c(C#N)cc1 + hydrogen atom, [H]	4.957

N#Cc1ccc(N2CC2c2ccco2)cc1

bond	radicals formed	enthalpy of homolysis (eV)
C-C	[C]#N + [c]1ccc(N2CC2c2ccco2)cc1	5.874
C-N	N#Cc1cc[c]cc1 + c1coc(C2C[N]2)c1	4.224
C-C	N#Cc1ccc(N2[CH]C2)cc1 + [c]1ccco1	5.135
C-H	N#Cc1[c]cc(N2CC2c2ccco2)cc1 + hydrogen atom, [H]	4.956
C-H	N#Cc1c[c]c(N2CC2c2ccco2)cc1 + hydrogen atom, [H]	4.956
C-H	N#Cc1ccc(N2[CH]C2c2ccco2)cc1 + hydrogen atom, [H]	4.506
C-H	N#Cc1ccc(N2C[C]2c2ccco2)cc1 + hydrogen atom, [H]	4.185
C-H	N#Cc1ccc(N2CC2c2[c]cco2)cc1 + hydrogen atom, [H]	5.214
C-H	N#Cc1ccc(N2CC2c2c[c]co2)cc1 + hydrogen atom, [H]	5.215
C-H	N#Cc1ccc(N2CC2c2cc[c]o2)cc1 + hydrogen atom, [H]	5.217

CS(=O)(=O)N1CCCO1

bond	radicals formed	enthalpy of homolysis (eV)
N-S	C[S](=O)=O + C1C[N]OC1	2.300
C-H	[CH2]S(=O)(=O)N1CCCO1 + hydrogen atom, [H]	4.560
C-H	CS(=O)(=O)N1[CH]CCO1 + hydrogen atom, [H]	4.118
C-H	CS(=O)(=O)N1C[CH]CO1 + hydrogen atom, [H]	4.285
C-H	CS(=O)(=O)N1CC[CH]O1 + hydrogen atom, [H]	4.166

CC(F)c1ccco1

bond	radicals formed	enthalpy of homolysis (eV)
C-C	methyl radical, [CH3] + F[CH]c1ccco1	3.470
C-F	C[CH]c1ccco1 + fluorine atom, [F]	4.249
C-C	C[CH]F + [c]1ccco1	4.811
C-H	[CH2]C(F)c1ccco1 + hydrogen atom, [H]	4.492
C-H	C[C](F)c1ccco1 + hydrogen atom, [H]	3.708
C-H	CC(F)c1[c]cco1 + hydrogen atom, [H]	5.206
C-H	CC(F)c1c[c]co1 + hydrogen atom, [H]	5.207
C-H	CC(F)c1cc[c]o1 + hydrogen atom, [H]	5.194

CC(=O)Oc1cncc(N(C)C)c1

bond	radicals formed	enthalpy of homolysis (eV)
C-C	methyl radical, [CH3] + CN(C)c1cncc(O[C]=O)c1	4.043
C-O	acetyl radical, C[C]=O + CN(C)c1cncc([O])c1	3.268
C-O	CC([O])=O + CN(C)c1c[c]cnc1	4.306
C-N	CC(=O)Oc1c[c]cnc1 + C[N]C	4.137
C-N	C[N]c1cncc(OC(C)=O)c1 + methyl radical, [CH3]	3.047
C-H	[CH2]C(=O)Oc1cncc(N(C)C)c1 + hydrogen atom, [H]	4.287
C-H	CC(=O)Oc1[c]ncc(N(C)C)c1 + hydrogen atom, [H]	4.726
C-H	CC(=O)Oc1cn[c]c(N(C)C)c1 + hydrogen atom, [H]	4.555
C-H	[CH2]N(C)c1cncc(OC(C)=O)c1 + hydrogen atom, [H]	3.926
C-H	CC(=O)Oc1[c]c(N(C)C)cnc1 + hydrogen atom, [H]	4.822